# Calculated conformers of CC(=O)[C@]1([C@H](O)c2nnc(C#N)[nH]2)CCCO1 (isolated molecules, atoms numbered as in the SMILES, hydrogens last, machine-learned potential, ±0.1 kcal/mol)

conformer	shape	energy above the lowest (kcal/mol)
1	C1-C2-C4-C5 -150°; C2-C4-C5-O6 -61°; C4-C5-O6-H22 53°; C4-C5-C7-N8 -68°; hydrogen bond O6-H···O3 1.87 Å	0.00
2	C1-C2-C4-C5 -159°; C2-C4-C5-O6 -173°; C4-C5-O6-H22 -106°; C4-C5-C7-N8 110°; hydrogen bond O6-H···N8 2.09 Å; hydrogen bond N13-H···O3 2.13 Å	0.27
3	C1-C2-C4-C5 -108°; C2-C4-C5-O6 42°; C4-C5-O6-H22 172°; C4-C5-C7-N8 -137°; hydrogen bond N13-H···O3 1.88 Å	0.51
4	C1-C2-C4-C5 -147°; C2-C4-C5-O6 -62°; C4-C5-O6-H22 52°; C4-C5-C7-N8 -64°; hydrogen bond O6-H···O3 1.85 Å	0.85
5	C1-C2-C4-C5 -146°; C2-C4-C5-O6 63°; C4-C5-O6-H22 49°; C4-C5-C7-N8 -70°; hydrogen bond O6-H···O17 2.21 Å	0.87